**Computed enthalpies of isomers (isolated molecules, 298.15 K)**

C17H29NO2S3 (±4 kJ/mol):

isomer: enthalpy above the lowest of these (kJ/mol)
- O=C[C@@H]1S[C@H]2C[C@@H](CCO)CNCC[C@]2(CSC2CCCC2)S1: 70.9
- CS(=O)(=O)[C@@]12CCCC[C@]1(SC1CCSCC1)C[C@@H]1NCC[C@@H]12: 0.0

C13H24Si (±1 kJ/mol):

- C=CC[C@@H](C=C)C[C@@H](C=C)[Si](C)(C)C: 2.4
- C=CC[C@@H](C=C)C[C@H](C=C)[Si](C)(C)C: 0.0

C8H17NO (±0.8 kJ/mol):

- C[C@@H]1CCC[C@@H](N(C)C)O1: 12.8
- C[C@@H]1CCC[C@H](N(C)C)O1: 0.0

C10H21BN2O3S (±1.1 kJ/mol):

- CN[C@@](C)(B(O)O)N1C[C@@H]2CS[C@@H]2[C@@H](OC)C1: 0.0
- CN[C@@](C)(B(O)O)N1C[C@@H]2CS[C@@H]2[C@H](OC)C1: 12.2
- CN[C@@](C)(B(O)O)N1C[C@@H]2CS[C@H]2[C@H](OC)C1: 31.6

C17H25N3O2S (±1.4 kJ/mol):

- Cc1nc[nH]c1NC(=O)[C@@H]1CC[C@@H]2[C@H](CC[C@@H]3SCOC[C@@H]23)C1: 0.0
- Cc1nc[nH]c1NC(=O)[C@@H]1CC[C@@H]2[C@H](CC[C@H]3SCOC[C@H]23)C1: 36.7
- Cc1nc[nH]c1NC(=O)[C@@H]1CC[C@@H]2[C@@H](CC[C@@H]3SCOC[C@@H]23)C1: 30.0
- Cc1nc[nH]c1NC(=O)[C@@H]1CC[C@@H]2[C@H](CC[C@@H]3SCOC[C@H]23)C1: 27.0

C8H10N2O5 (±3 kJ/mol):

- COC(=O)[C@@](C)(O)CC(=O)c1cnno1: 319.6
- OC#C[C@@H](CO)COc1nc(CO)no1: 512.9
- COc1ccc(NO)c([N+](=O)[O-])c1CO: 634.7
- O=C(O)[C@@H](O)c1ccn(CC[N+](=O)[O-])c1: 401.7
- COC(=O)[C@@H]1C(=O)NC(=O)[C@H]1NC(C)=O: 0.0